Computed bonds broken and formed (gas phase, 298.15 K, bond dissociation enthalpies in kJ/mol, ±1.9 kJ/mol)

COC(CS)OC + hydrogen chloride, Cl -> chloromethane, CCl + COC(O)CS
Broken: C-O in COC(CS)OC 348, Cl-H in hydrogen chloride, Cl 431
Formed: C-Cl in chloromethane, CCl 350, O-H in COC(O)CS 454
ΔH = 779 - 804 = -25 kJ/mol